**Isomers of C3H3Cl2N, computed (isolated molecules, 298.15 K, ±1.2 kJ/mol)**

{"isomer": "N#C[C@H](Cl)CCl", "relative_enthalpy_kj_per_mol": 10.7}
{"isomer": "N#CCC(Cl)Cl", "relative_enthalpy_kj_per_mol": 0.0}